# Calculated conformers (isolated molecules, atoms numbered as in the SMILES, hydrogens last, ±0.1 kcal/mol)

## C[Si](C)(CCCO)[C@@H]1C[C@@H](N)CNC[C@H]1C#N

conformer  shape                                                                                                                          relative energy (kcal/mol)
1          C1-Si2-C4-C5 -77°; Si2-C4-C5-C6 -85°; C4-C5-C6-O7 155°; C5-C6-O7-H30 -109°; C1-Si2-C8-C9 44°; hydrogen bond O7-H···N11 1.95 Å  0.00
2          C1-Si2-C4-C5 -16°; Si2-C4-C5-C6 -76°; C4-C5-C6-O7 66°; C5-C6-O7-H30 -147°; C1-Si2-C8-C9 72°; hydrogen bond O7-H···N11 1.88 Å   0.62
3          C1-Si2-C4-C5 -53°; Si2-C4-C5-C6 -75°; C4-C5-C6-O7 -59°; C5-C6-O7-H30 159°; C1-Si2-C8-C9 -58°                                   1.45
4          C1-Si2-C4-C5 84°; Si2-C4-C5-C6 -62°; C4-C5-C6-O7 -57°; C5-C6-O7-H30 -177°; C1-Si2-C8-C9 56°                                    2.17
5          C1-Si2-C4-C5 -174°; Si2-C4-C5-C6 179°; C4-C5-C6-O7 62°; C5-C6-O7-H30 -70°; C1-Si2-C8-C9 -66°                                   3.15

## C[Si](C)(CCCO)c1ccccc1

conformer  shape                                                                                         relative energy (kcal/mol)
1          C1-Si2-C4-C5 91°; Si2-C4-C5-C6 -66°; C4-C5-C6-O7 64°; C5-C6-O7-H26 55°; C1-Si2-C8-C9 174°     0.00
2          C1-Si2-C4-C5 60°; Si2-C4-C5-C6 179°; C4-C5-C6-O7 178°; C5-C6-O7-H26 61°; C1-Si2-C8-C9 175°    0.39
3          C1-Si2-C4-C5 60°; Si2-C4-C5-C6 180°; C4-C5-C6-O7 63°; C5-C6-O7-H26 -179°; C1-Si2-C8-C9 -4°    0.47
4          C1-Si2-C4-C5 177°; Si2-C4-C5-C6 -178°; C4-C5-C6-O7 62°; C5-C6-O7-H26 180°; C1-Si2-C8-C9 -62°  0.62
5          C1-Si2-C4-C5 62°; Si2-C4-C5-C6 -179°; C4-C5-C6-O7 61°; C5-C6-O7-H26 65°; C1-Si2-C8-C9 -179°   0.64

## C[Si](C)(CCN)C1CC1

conformer  shape                                                                         relative energy (kcal/mol)
1          C1-Si2-C4-C5 -160°; Si2-C4-C5-N6 -55°; C4-C5-N6-H20 -178°; C1-Si2-C7-C8 -39°  0.00
2          C1-Si2-C4-C5 -179°; Si2-C4-C5-N6 179°; C4-C5-N6-H20 58°; C1-Si2-C7-C8 -153°   0.47
3          C1-Si2-C4-C5 -60°; Si2-C4-C5-N6 -180°; C4-C5-N6-H20 -58°; C1-Si2-C7-C8 -35°   0.69
4          C1-Si2-C4-C5 178°; Si2-C4-C5-N6 -178°; C4-C5-N6-H20 -178°; C1-Si2-C7-C8 -40°  0.70
5          C1-Si2-C4-C5 -60°; Si2-C4-C5-N6 -176°; C4-C5-N6-H20 -60°; C1-Si2-C7-C8 -35°   0.73

## C[Si](C)(CCN)[C@@H]1CCC[C@@H]2[C@@H](CN)[C@@H](NO)[C@@H]21

conformer  shape                                                                                                                                 relative energy (kcal/mol)
1          C1-Si2-C4-C5 46°; Si2-C4-C5-N6 176°; C4-C5-N6-H29 58°; C1-Si2-C7-C8 177°; C11-C12-C13-N14 176°; hydrogen bond O17-H···N14 1.94 Å      0.00
2          C1-Si2-C4-C5 -161°; Si2-C4-C5-N6 -180°; C4-C5-N6-H29 -58°; C1-Si2-C7-C8 176°; C11-C12-C13-N14 176°; hydrogen bond O17-H···N14 1.93 Å  0.83
3          C1-Si2-C4-C5 163°; Si2-C4-C5-N6 -171°; C4-C5-N6-H29 -60°; C1-Si2-C7-C8 -55°; C11-C12-C13-N14 -177°; hydrogen bond N14-H···O17 2.11 Å  3.67
4          C1-Si2-C4-C5 62°; Si2-C4-C5-N6 -178°; C4-C5-N6-H29 58°; C1-Si2-C7-C8 -180°; C11-C12-C13-N14 -71°                                      3.92
5          C1-Si2-C4-C5 66°; Si2-C4-C5-N6 178°; C4-C5-N6-H29 60°; C1-Si2-C7-C8 -175°; C11-C12-C13-N14 -176°; hydrogen bond N14-H···O17 2.21 Å    4.16